**Heats of reaction, computed (isolated molecules, 298.15 K, ±0.4 to 0.8 kcal/mol)**

reaction: type; heat of reaction (kcal/mol); ΔG (kcal/mol); log10 K
1-propanol (CCCO) + CCF ⇌ OCCCCF + methane (C): reverse of the exchange of groups with methane; -2.8; -0.1; 0.1
OCCCC(F)Cl + hydrogen chloride (Cl) ⇌ OCCCCF + chlorine (ClCl): reverse of the chlorination of a saturated carbon; 31.7; 31.8; -23.3
C=CCF + water (O) ⇌ OCCCF: reverse of the loss of water; -10.3; 0.5; -0.4
OC(Cl)CCF + hydrogen chloride (Cl) ⇌ OCCCF + chlorine (ClCl): reverse of the chlorination of a saturated carbon; 34.4; 33.2; -24.4
OC(Cl)CCS + hydrogen chloride (Cl) ⇌ OCCCS + chlorine (ClCl): reverse of the chlorination of a saturated carbon; 35.3; 33.9; -24.9
1-propanol (CCCO) + methanethiol (CS) ⇌ OCCCS + methane (C): reverse of the exchange of groups with methane; -3.8; -1.7; 1.2
ethanol (CCO) + CCc1ccc(F)cc1 ⇌ OCCCc1ccc(F)cc1 + methane (C): reverse of the exchange of groups with methane; -3.5; -1.0; 0.7
OCC(Cl)Cc1ccc(F)cc1 + hydrogen chloride (Cl) ⇌ OCCCc1ccc(F)cc1 + chlorine (ClCl): reverse of the chlorination of a saturated carbon; 32.5; 31.6; -23.1
O=CCCc1ccncc1 + hydrogen ([H][H]) ⇌ OCCCc1ccncc1: reverse of the loss of hydrogen from the alcohol; -17.4; -8.8; 6.4
O=[N+]([O-])c1cc(CCCO)ccn1 + water (O) ⇌ OCCCc1ccncc1 + nitric acid (O[N+](=O)[O-]): reverse of the nitration of the aromatic ring with nitric acid; 29.5; 27.9; -20.4
vinyl alcohol (C=CO) + hydrogen chloride (Cl) ⇌ OCCCl: reverse of the loss of hydrogen chloride; -11.3; -0.9; 0.7
vinyl chloride (C=CCl) + water (O) ⇌ OCCCl: reverse of the loss of water; -10.7; 0.4; -0.3